## Conformers, calculated (isolated molecules, atoms numbered as in the SMILES, hydrogens last, ±0.004 eV)

### CC(=O)O[C@@H](C=O)/C=C/c1ccc(Cl)cc1

conformer	shape	relative energy (eV)
1	C1-C2-O4-C5 -174°; C2-O4-C5-C6 70°; O4-C5-C6-O7 12°; O4-C5-C8-C9 133°; C8-C9-C10-C11 -14°	0.000
2	C1-C2-O4-C5 177°; C2-O4-C5-C6 66°; O4-C5-C6-O7 -168°; O4-C5-C8-C9 -1°; C8-C9-C10-C11 0°	0.009
3	C1-C2-O4-C5 -173°; C2-O4-C5-C6 73°; O4-C5-C6-O7 3°; O4-C5-C8-C9 -4°; C8-C9-C10-C11 171°	0.032
4	C1-C2-O4-C5 175°; C2-O4-C5-C6 151°; O4-C5-C6-O7 141°; O4-C5-C8-C9 104°; C8-C9-C10-C11 160°	0.033
5	C1-C2-O4-C5 180°; C2-O4-C5-C6 143°; O4-C5-C6-O7 169°; O4-C5-C8-C9 7°; C8-C9-C10-C11 13°	0.053

### O=[N+]([O-])c1cc(C2CCC2)on1

conformer	shape	relative energy (eV)
1	O1-N2-C4-C5 -180°; C5-C6-C7-C8 -127°	0.000
2	O1-N2-C4-C5 0°; C5-C6-C7-C8 3°	0.017
3	O1-N2-C4-C5 0°; C5-C6-C7-C8 -53°	0.032
4	O1-N2-C4-C5 -180°; C5-C6-C7-C8 101°	0.045

### C[P@@](C[Si](C)(C)C)c1ccc(C(=O)[C@@H]2CCCCO2)o1

conformer	shape	relative energy (eV)
1	C1-P2-C3-Si4 166°; P2-C3-Si4-C5 165°; C1-P2-C8-C9 123°; C10-C11-C12-O13 175°; C11-C12-C14-C15 91°; C12 on C14 equatorial	0.000
2	C1-P2-C3-Si4 175°; P2-C3-Si4-C5 -179°; C1-P2-C8-C9 111°; C10-C11-C12-O13 -13°; C11-C12-C14-C15 75°; C12 on C14 equatorial	0.001
3	C1-P2-C3-Si4 -90°; P2-C3-Si4-C5 173°; C1-P2-C8-C9 14°; C10-C11-C12-O13 -179°; C11-C12-C14-C15 89°; C12 on C14 equatorial	0.126
4	C1-P2-C3-Si4 40°; P2-C3-Si4-C5 162°; C1-P2-C8-C9 34°; C10-C11-C12-O13 -2°; C11-C12-C14-C15 73°; C12 on C14 equatorial	0.159
5	C1-P2-C3-Si4 39°; P2-C3-Si4-C5 168°; C1-P2-C8-C9 38°; C10-C11-C12-O13 15°; C11-C12-C14-C15 114°; C12 on C14 equatorial	0.211

### C[P@@](C[Si](C)(C)C)c1ccc(C(=O)[C@H]2CCCCO2)o1

conformer	shape	relative energy (eV)
1	C1-P2-C3-Si4 173°; P2-C3-Si4-C5 58°; C1-P2-C8-C9 119°; C10-C11-C12-O13 -9°; C11-C12-C14-C15 175°; C12 on C14 equatorial	0.000
2	C1-P2-C3-Si4 166°; P2-C3-Si4-C5 44°; C1-P2-C8-C9 128°; C10-C11-C12-O13 -6°; C11-C12-C14-C15 171°; C12 on C14 axial	0.039
3	C1-P2-C3-Si4 71°; P2-C3-Si4-C5 -55°; C1-P2-C8-C9 149°; C10-C11-C12-O13 176°; C11-C12-C14-C15 -167°; C12 on C14 equatorial	0.122
4	C1-P2-C3-Si4 -89°; P2-C3-Si4-C5 -66°; C1-P2-C8-C9 14°; C10-C11-C12-O13 -177°; C11-C12-C14-C15 -103°; C12 on C14 equatorial	0.144
5	C1-P2-C3-Si4 -89°; P2-C3-Si4-C5 174°; C1-P2-C8-C9 15°; C10-C11-C12-O13 5°; C11-C12-C14-C15 76°; C12 on C14 equatorial	0.173

### C#C[C@@H]1C[C@@H](NC(C)=O)N(C(N)=O)C1

conformer	shape	relative energy (eV)
1	C4-C5-N6-C7 -155°; C5-N6-C7-C8 -178°; C5-N10-C11-N12 18°; N10-C11-N12-H24 25°; hydrogen bond N12-H···O9 1.90 Å	0.000
2	C4-C5-N6-C7 52°; C5-N6-C7-C8 167°; C5-N10-C11-N12 -168°; N10-C11-N12-H24 -165°	0.066
3	C4-C5-N6-C7 66°; C5-N6-C7-C8 165°; C5-N10-C11-N12 179°; N10-C11-N12-H24 -167°	0.079
4	C4-C5-N6-C7 -74°; C5-N6-C7-C8 -165°; C5-N10-C11-N12 -178°; N10-C11-N12-H24 31°	0.118
5	C4-C5-N6-C7 -77°; C5-N6-C7-C8 175°; C5-N10-C11-N12 16°; N10-C11-N12-H24 27°	0.120

### CP(C)/C=N/OC(=O)CCO

conformer	shape	relative energy (eV)
1	C1-P2-C4-N5 19°; C4-N5-O6-C7 -179°; N5-O6-C7-O8 2°; O6-C7-C9-C10 -171°; C7-C9-C10-O11 -64°; hydrogen bond O11-H···O8 2.15 Å	0.000
2	C1-P2-C4-N5 -16°; C4-N5-O6-C7 -174°; N5-O6-C7-O8 4°; O6-C7-C9-C10 -172°; C7-C9-C10-O11 -64°; hydrogen bond O11-H···O8 2.17 Å	0.001
3	C1-P2-C4-N5 -20°; C4-N5-O6-C7 -179°; N5-O6-C7-O8 180°; O6-C7-C9-C10 -178°; C7-C9-C10-O11 -63°; hydrogen bond O11-H···O8 2.17 Å	0.007